Reaction enthalpies from bond strengths (computed, isolated molecules, 298.15 K, bond dissociation enthalpies in kcal/mol, machine-learned potential, ±0.6 kcal/mol)

N#Cc1ccc(C(Cl)Cc2ccc(Cl)cc2)cc1 + water, O → N#Cc1ccc(C(O)Cc2ccc(Cl)cc2)cc1 + hydrogen chloride, Cl: ΔH 3.9 kcal/mol
  broken: C-Cl in N#Cc1ccc(C(Cl)Cc2ccc(Cl)cc2)cc1 72.6, O-H in water, O 118.6
  formed: C-O in N#Cc1ccc(C(O)Cc2ccc(Cl)cc2)cc1 84.3, Cl-H in hydrogen chloride, Cl 103.0

N#Cc1ccc(CCCl)cc1 + methane, C → CC(CCl)c1ccc(C#N)cc1 + hydrogen, [H][H]: ΔH 11.5 kcal/mol
  broken: C-H in N#Cc1ccc(CCCl)cc1 87.8, C-H in methane, C 104.7
  formed: C-C in CC(CCl)c1ccc(C#N)cc1 76.9, H-H in hydrogen, [H][H] 104.1